**Computed conformers (isolated molecules, atoms numbered as in the SMILES, hydrogens last, ±0.004 eV)**

O=C[C@@H]1CCNCC[C@@H]2CCCC[C@@H]21

{"conformer": "1", "shape": "O1-C2-C3-C4 6°; C8 on C9 axial; C3 on C14 equatorial", "relative_energy_ev": 0.000}
{"conformer": "2", "shape": "O1-C2-C3-C4 -111°; C8 on C9 axial; C3 on C14 equatorial", "relative_energy_ev": 0.058}
{"conformer": "3", "shape": "O1-C2-C3-C4 -8°", "relative_energy_ev": 0.151}
{"conformer": "4", "shape": "O1-C2-C3-C4 127°; C8 on C9 axial; C3 on C14 equatorial", "relative_energy_ev": 0.180}
{"conformer": "5", "shape": "O1-C2-C3-C4 -6°", "relative_energy_ev": 0.237}

O=C[C@@H]1CCNCC[C@@H]2CCCC[C@H]21

{"conformer": "1", "shape": "O1-C2-C3-C4 -104°; C8 on C9 equatorial; C3 on C14 equatorial", "relative_energy_ev": 0.000}
{"conformer": "2", "shape": "O1-C2-C3-C4 25°; C8 on C9 equatorial; C3 on C14 equatorial", "relative_energy_ev": 0.047}
{"conformer": "3", "shape": "O1-C2-C3-C4 143°; C8 on C9 equatorial; C3 on C14 equatorial", "relative_energy_ev": 0.150}
{"conformer": "4", "shape": "O1-C2-C3-C4 -124°; C8 on C9 equatorial; C3 on C14 equatorial", "relative_energy_ev": 0.150}
{"conformer": "5", "shape": "O1-C2-C3-C4 8°; C8 on C9 equatorial; C3 on C14 equatorial", "relative_energy_ev": 0.154}

N#CCOC(=S)CO

{"conformer": "1", "shape": "C2-C3-O4-C5 -180°; C3-O4-C5-S6 0°; O4-C5-C7-O8 -178°; C5-C7-O8-H13 -4°", "relative_energy_ev": 0.000}
{"conformer": "2", "shape": "C2-C3-O4-C5 75°; C3-O4-C5-S6 2°; O4-C5-C7-O8 -172°; C5-C7-O8-H13 -16°", "relative_energy_ev": 0.001}
{"conformer": "3", "shape": "C2-C3-O4-C5 180°; C3-O4-C5-S6 2°; O4-C5-C7-O8 35°; C5-C7-O8-H13 -56°", "relative_energy_ev": 0.092}